# Bonds broken and formed (computed, isolated molecules, 298.15 K, bond dissociation enthalpies in kJ/mol, machine-learned potential, ±3 kJ/mol)

C=Cc1cccc2ccc(C#N)cc12 + Cl (hydrogen chloride) -> N#Cc1ccc2cccc(Cl)c2c1 + C=C (ethylene): ΔH 46.1 kJ/mol
  broken: C-C in C=Cc1cccc2ccc(C#N)cc12 482.6, Cl-H in Cl (hydrogen chloride) 431.1
  formed: C-Cl in N#Cc1ccc2cccc(Cl)c2c1 405.5, C-H in C=C (ethylene) 462.1

C=Cc1cccc2ccc(CN)cc12 + CCl (chloromethane) -> C (methane) + C=Cc1cccc2ccc(C(N)Cl)cc12: ΔH -41.3 kJ/mol
  broken: H-C in C=Cc1cccc2ccc(CN)cc12 329.4, C-Cl in CCl (chloromethane) 349.7
  formed: H-C in C (methane) 438.0, C-Cl in C=Cc1cccc2ccc(C(N)Cl)cc12 282.4